**Computed deprotonation enthalpies (gas phase, 298.15 K, ±0.6 kcal/mol)**

CS(=O)(=O)C(O)C(=O)OCC1CC1:

{"ion_formed": "CS(=O)(=O)[C-](O)C(=O)OCC1CC1", "atom": "C", "deprotonation_enthalpy_kcal_per_mol": 349.9}
{"ion_formed": "[CH2-]S(=O)(=O)C(O)C(=O)OCC1CC1", "atom": "C", "deprotonation_enthalpy_kcal_per_mol": 357.7}

O=C(OCCO)c1cccc(O)c1:

{"ion_formed": "O=C(OCCO)c1cccc([O-])c1", "atom": "O", "deprotonation_enthalpy_kcal_per_mol": 339.6}
{"ion_formed": "O=C(OCC[O-])c1cccc(O)c1", "atom": "O", "deprotonation_enthalpy_kcal_per_mol": 364.5}